Calculated tautomers (isolated molecules, 298.15 K, machine-learned potential, ±0.5 kcal/mol):

tautomer A: tautomer B; ΔH (A to B) (kcal/mol); ΔG (A to B) (kcal/mol)
CC(=O)NCC(=O)CC=O: C=C(O)NCC(O)=CC=O; 21.8; 23.6
CC(=O)NCC(=O)CC=O: C=C(O)NCC(=O)CC=O; 25.9; 26.9
CC(=O)NCC(=O)CC=O: CC(=O)NC=C(O)CC=O; 5.2; 5.9
CC(=O)NCC(=O)CC=O: CC(O)=NC=C(O)CC=O; 15.6; 15.7